Calculated bond dissociation enthalpy by substituent (gas phase, 298.15 K, ±0.02 eV)

substituent: molecule; product; bond dissociation enthalpy (eV)
allyl: C=CCNC(=O)NC(C)C; C=CCN[C]=O + CC(C)[NH]; 4.097
cyanomethyl: CC(C)NC(=O)NCC#N; CC(C)[NH] + N#CCN[C]=O; 4.201
cyclopropyl: CC(C)NC(=O)NC1CC1; CC(C)[NH] + O=[C]NC1CC1; 4.162
mercapto: CC(C)NC(=O)NS; CC(C)[NH] + O=[C]NS; 4.217
tert-butyl: CC(C)NC(=O)NC(C)(C)C; CC(C)[NH] + CC(C)(C)N[C]=O; 4.031
ethyl: CCNC(=O)NC(C)C; CCN[C]=O + CC(C)[NH]; 4.091
H: CC(C)NC(N)=O; CC(C)[NH] + N[C]=O; 4.113
methylsulfinyl: CC(C)NC(=O)NS(C)=O; CC(C)[NH] + CS(=O)N[C]=O; 4.202
dihydroxyboryl: CC(C)NC(=O)NB(O)O; CC(C)[NH] + O=[C]NB(O)O; 4.290

formyl: COC(=O)CNC(=O)NCC=O; COC(=O)CNC(=O)N[CH]C=O + [H]; 3.382
trifluoromethyl: COC(=O)CNC(=O)NCC(F)(F)F; COC(=O)CNC(=O)N[CH]C(F)(F)F + [H]; 4.090
ethyl: CCCNC(=O)NCC(=O)OC; CC[CH]NC(=O)NCC(=O)OC + [H]; 4.071
bromo: COC(=O)CNC(=O)NCBr; COC(=O)CNC(=O)N[CH]Br + [H]; 4.195
cyclopropyl: COC(=O)CNC(=O)NCC1CC1; COC(=O)CNC(=O)N[CH]C1CC1 + [H]; 4.108
hydroxy: COC(=O)CNC(=O)NCO; COC(=O)CNC(=O)N[CH]O + [H]; 4.109
hydroxymethyl: COC(=O)CNC(=O)NCCO; COC(=O)CNC(=O)N[CH]CO + [H]; 4.078
methylthio: COC(=O)CNC(=O)NCSC; COC(=O)CNC(=O)N[CH]SC + [H]; 4.015
carboxy: COC(=O)CNC(=O)NCC(=O)O; COC(=O)CNC(=O)N[CH]C(=O)O + [H]; 3.684
phenyl: COC(=O)CNC(=O)NCc1ccccc1; COC(=O)CNC(=O)N[CH]c1ccccc1 + [H]; 3.745
cyano: COC(=O)CNC(=O)NCC#N; COC(=O)CNC(=O)N[CH]C#N + [H]; 3.662
methoxycarbonyl: COC(=O)CNC(=O)NCC(=O)OC; COC(=O)[CH]NC(=O)NCC(=O)OC + [H]; 3.607

ethyl: CCN(C(=O)O)c1ccc(Cl)cc1; CC[N]c1ccc(Cl)cc1 + O=[C]O; 3.672
propynyl: CC#CN(C(=O)O)c1ccc(Cl)cc1; CC#C[N]c1ccc(Cl)cc1 + O=[C]O; 3.077
cyano: N#CN(C(=O)O)c1ccc(Cl)cc1; N#C[N]c1ccc(Cl)cc1 + O=[C]O; 3.143
H: O=C(O)Nc1ccc(Cl)cc1; O=[C]O + [NH]c1ccc(Cl)cc1; 3.817
methyl: CN(C(=O)O)c1ccc(Cl)cc1; C[N]c1ccc(Cl)cc1 + O=[C]O; 3.647
benzyl: O=C(O)N(Cc1ccccc1)c1ccc(Cl)cc1; O=[C]O + Clc1ccc([N]Cc2ccccc2)cc1; 3.745